## Deprotonation enthalpies, computed (gas phase, 298.15 K, machine-learned potential, ±0.4 kcal/mol)

### CCNC

ion formed: atom, deprotonation enthalpy (kcal/mol)
- CC[N-]C: N, 392.6

### OCC1CN(S)CCO1

- OCC1CN([S-])CCO1: S, 347.2
- [O-]CC1CN(S)CCO1: O, 370.2